Reaction energies, calculated (isolated molecules, 298.15 K, machine-learned potential, ±4 kJ/mol):

{"reaction": "CCC(CC(=O)O)C(=O)NCN + chlorine, ClCl -> CCC(CC(=O)O)C(=O)NC(N)Cl + hydrogen chloride, Cl", "heat_of_reaction_kj_per_mol": -132}
{"reaction": "CCC(CC(=O)O)C(=O)NCN + chlorine, ClCl -> CCC(C(=O)NCN)C(Cl)C(=O)O + hydrogen chloride, Cl", "heat_of_reaction_kj_per_mol": -99}
{"reaction": "CCC(CC(=O)O)C(=O)NCN + methanol, CO -> CCC(CC(=O)OC)C(=O)NCN + water, O", "heat_of_reaction_kj_per_mol": -21}
{"reaction": "CCC(CC(=O)O)C(=O)NCN + methylamine, CN -> CCC(CC(=O)NC)C(=O)NCN + water, O", "heat_of_reaction_kj_per_mol": -30}
{"reaction": "CCC(CC(=O)O)C(=O)NCN + water, O -> CCC(CC(=O)O)C(=O)O + NCN", "heat_of_reaction_kj_per_mol": 31}
{"reaction": "CCC(CC(=O)O)C(=O)NCN -> CCC(C)C(=O)NCN + carbon dioxide, O=C=O", "heat_of_reaction_kj_per_mol": -21}
{"reaction": "CCC(CC(=O)O)C(=O)NCN + methane, C -> CCC(C)CC(=O)O + NCNC=O", "heat_of_reaction_kj_per_mol": 42}
{"reaction": "CCC(CC(=O)OC)C(=O)NCS(C)(=O)=O + methane, C -> CC(=O)NCS(C)(=O)=O + CCCCC(=O)OC", "heat_of_reaction_kj_per_mol": 21}
{"reaction": "CCC(CC(=O)OC)C(=O)NCS(C)(=O)=O + methane, C -> CCC(CC)C(=O)NCS(C)(=O)=O + methyl formate, COC=O", "heat_of_reaction_kj_per_mol": 45}
{"reaction": "CCC(CC(=O)OC)C(=O)NCS(C)(=O)=O + chlorine, ClCl -> CCC(CC(=O)OC)C(=O)NCS(=O)(=O)CCl + hydrogen chloride, Cl", "heat_of_reaction_kj_per_mol": -93}
{"reaction": "CCC(CC(=O)OC)C(=O)NCS(C)(=O)=O + water, O -> CCC(CC(=O)O)C(=O)NCS(C)(=O)=O + methanol, CO", "heat_of_reaction_kj_per_mol": 22}
{"reaction": "CCC(CC(=O)OC)C(=O)NCS(C)(=O)=O + chlorine, ClCl -> CCC(Cl)(CC(=O)OC)C(=O)NCS(C)(=O)=O + hydrogen chloride, Cl", "heat_of_reaction_kj_per_mol": -129}
{"reaction": "CCC(CC(=O)OC)C(=O)NCS(C)(=O)=O + water, O -> CCC(CC(=O)OC)C(=O)O + CS(=O)(=O)CN", "heat_of_reaction_kj_per_mol": 28}
{"reaction": "CCC(CC(F)(F)F)C(=O)NCc1ccccc1 + chlorine, ClCl -> CCC(CC(F)(F)F)C(=O)NCc1ccc(Cl)cc1 + hydrogen chloride, Cl", "heat_of_reaction_kj_per_mol": -122}
{"reaction": "CCC(CC(F)(F)F)C(=O)NCc1ccccc1 + water, O -> CCC(CC(F)(F)F)C(=O)O + aminomethylbenzene, NCc1ccccc1", "heat_of_reaction_kj_per_mol": 33}
{"reaction": "CCC(CC(F)(F)F)C(=O)NCc1ccccc1 + methane, C -> CCC(CC(F)(F)F)C(=O)NC + toluene, Cc1ccccc1", "heat_of_reaction_kj_per_mol": 14}
{"reaction": "CCC(CC(F)(F)F)C(=O)NCc1ccccc1 + chlorine, ClCl -> CCC(CC(F)(F)F)C(=O)NCc1cccc(Cl)c1 + hydrogen chloride, Cl", "heat_of_reaction_kj_per_mol": -128}
{"reaction": "CCC(CC(F)(F)F)C(=O)NCc1ccccc1 + methane, C -> CCC(C)CC(F)(F)F + O=CNCc1ccccc1", "heat_of_reaction_kj_per_mol": 40}
{"reaction": "CCC(CC(F)(F)F)C(=O)NCc1ccccc1 + nitric acid, O[N+](=O)[O-] -> CCC(CC(F)(F)F)C(=O)NCc1cccc([N+](=O)[O-])c1 + water, O", "heat_of_reaction_kj_per_mol": -133}
{"reaction": "CCC(CC(F)(F)F)C(=O)NCc1ccccc1 + nitric acid, O[N+](=O)[O-] -> CCC(CC(F)(F)F)C(=O)NCc1ccccc1[N+](=O)[O-] + water, O", "heat_of_reaction_kj_per_mol": -129}
{"reaction": "CCC(CC(F)(F)F)C(=O)NCc1ccccc1 + chlorine, ClCl -> CCC(C(=O)NCc1ccccc1)C(Cl)C(F)(F)F + hydrogen chloride, Cl", "heat_of_reaction_kj_per_mol": -101}